Isomers of C8H10SSi, calculated (isolated molecules, 298.15 K, machine-learned potential, ±0.8 kJ/mol)

isomer: relative enthalpy (kJ/mol)
[SiH3][C@@H]1[C@H]2[C@H](c3cccs3)[C@@H]12: 0
[SiH3][C@H]1[C@H]2[C@@H](c3cccs3)[C@@H]12: 7